Enthalpies of isomers, computed (isolated molecules, 298.15 K)

C10H13F3N4O4 (±0.3 kcal/mol):

{"isomer": "CC(=O)n1nc(C[C@@H](O)[C@H](N)OC(F)(F)F)cc1/C=N/O", "enthalpy_above_the_lowest_of_these_kcal_per_mol": 0.0}
{"isomer": "CC(=O)n1nc(C[C@@H](O)[C@@H](N)OC(F)(F)F)cc1/C=N/O", "enthalpy_above_the_lowest_of_these_kcal_per_mol": 0.8}
{"isomer": "CC(=O)n1nc(C[C@@H](O)[C@@H](N)OC(F)(F)F)cc1/C=N\\O", "enthalpy_above_the_lowest_of_these_kcal_per_mol": 1.2}
{"isomer": "CC(=O)n1nc(C[C@@H](O)[C@H](N)OC(F)(F)F)cc1/C=N\\O", "enthalpy_above_the_lowest_of_these_kcal_per_mol": 1.9}

C4H6ClNO2 (±0.18 kcal/mol):

{"isomer": "N#C[C@@H](O)[C@H](O)CCl", "enthalpy_above_the_lowest_of_these_kcal_per_mol": 0.0}
{"isomer": "N#C[C@@H](O)[C@@H](O)CCl", "enthalpy_above_the_lowest_of_these_kcal_per_mol": 0.1}

C10H15FN5OP (±0.3 kcal/mol):

{"isomer": "CP(C)[C@@]1(F)N[C@@H](N)[C@@H]1NC(=O)c1cccnn1", "enthalpy_above_the_lowest_of_these_kcal_per_mol": 0.0}
{"isomer": "CP(C)[C@@]1(F)N[C@H](N)[C@@H]1NC(=O)c1cccnn1", "enthalpy_above_the_lowest_of_these_kcal_per_mol": 0.1}
{"isomer": "CP(C)[C@@]1(F)N[C@@H](N)[C@H]1NC(=O)c1cccnn1", "enthalpy_above_the_lowest_of_these_kcal_per_mol": 0.8}
{"isomer": "CP(C)[C@@]1(F)N[C@H](N)[C@H]1NC(=O)c1cccnn1", "enthalpy_above_the_lowest_of_these_kcal_per_mol": 1.0}

C14H17N5O2S3 (±0.3 kcal/mol):

{"isomer": "COCC#C/C(C#N)=C(/c1nnsc1S[C@@H](/C=N/O)SC)N(C)C", "enthalpy_above_the_lowest_of_these_kcal_per_mol": 0.0}
{"isomer": "COCC#C/C(C#N)=C(\\c1nnsc1S[C@@H](/C=N/O)SC)N(C)C", "enthalpy_above_the_lowest_of_these_kcal_per_mol": 0.7}
{"isomer": "COCC#C/C(C#N)=C(\\c1nnsc1S[C@@H](/C=N\\O)SC)N(C)C", "enthalpy_above_the_lowest_of_these_kcal_per_mol": 1.0}
{"isomer": "COCC#C/C(C#N)=C(/c1nnsc1S[C@@H](/C=N\\O)SC)N(C)C", "enthalpy_above_the_lowest_of_these_kcal_per_mol": 1.8}

C8H15NO2 (±0.5 kcal/mol):

{"isomer": "CC(=O)CNC(=O)CC(C)C", "enthalpy_above_the_lowest_of_these_kcal_per_mol": 0.0}
{"isomer": "CCN(C)C(=O)CCC(C)=O", "enthalpy_above_the_lowest_of_these_kcal_per_mol": 7.2}
{"isomer": "COC(=O)[C@@H]1CNC[C@@H](C)C1", "enthalpy_above_the_lowest_of_these_kcal_per_mol": 10.2}
{"isomer": "C=C[C@@H](N)C(=O)OCC(C)C", "enthalpy_above_the_lowest_of_these_kcal_per_mol": 22.2}
{"isomer": "CO[C@@](O)(C#N)CC(C)(C)C", "enthalpy_above_the_lowest_of_these_kcal_per_mol": 29.2}
{"isomer": "CC(=O)OC/C=C/CN(C)C", "enthalpy_above_the_lowest_of_these_kcal_per_mol": 34.2}

C6H12O2 (±0.4 kcal/mol):

{"isomer": "CC(C)CCC(=O)O", "enthalpy_above_the_lowest_of_these_kcal_per_mol": 0.0}
{"isomer": "CCCCCC(=O)O", "enthalpy_above_the_lowest_of_these_kcal_per_mol": 1.3}
{"isomer": "O[C@H]1CC[C@H](O)CC1", "enthalpy_above_the_lowest_of_these_kcal_per_mol": 15.3}
{"isomer": "CC(C)[C@@H](O)CC=O", "enthalpy_above_the_lowest_of_these_kcal_per_mol": 22.1}
{"isomer": "CC(C)C[C@@H](O)C=O", "enthalpy_above_the_lowest_of_these_kcal_per_mol": 23.1}
{"isomer": "CCC[C@@H](O)CC=O", "enthalpy_above_the_lowest_of_these_kcal_per_mol": 23.4}
{"isomer": "CC(C)(CO)CC=O", "enthalpy_above_the_lowest_of_these_kcal_per_mol": 24.9}
{"isomer": "CC(O)(O)C1CCC1", "enthalpy_above_the_lowest_of_these_kcal_per_mol": 28.3}
{"isomer": "C=C(C)[C@@H](O)[C@@H](C)O", "enthalpy_above_the_lowest_of_these_kcal_per_mol": 30.2}
{"isomer": "CO[C@@](C)(O)C1CC1", "enthalpy_above_the_lowest_of_these_kcal_per_mol": 42.0}
{"isomer": "OC[C@@H](O)CC1CC1", "enthalpy_above_the_lowest_of_these_kcal_per_mol": 42.6}
{"isomer": "CO[C@@H]1CC[C@H]1OC", "enthalpy_above_the_lowest_of_these_kcal_per_mol": 58.3}

C9H16N2O (±0.5 kcal/mol):

{"isomer": "NC(=O)N1CC[C@@H]2CCCC[C@@H]21", "enthalpy_above_the_lowest_of_these_kcal_per_mol": 0.0}
{"isomer": "CC(C)(C)OCCc1cnc[nH]1", "enthalpy_above_the_lowest_of_these_kcal_per_mol": 26.4}
{"isomer": "C=CC[C@@H]1CCCN[C@@H]1NC=O", "enthalpy_above_the_lowest_of_these_kcal_per_mol": 31.4}
{"isomer": "C1C[C@@H]2C[C@@H]3OCN[C@@H]3[C@H]2CN1", "enthalpy_above_the_lowest_of_these_kcal_per_mol": 36.5}
{"isomer": "C1CN[C@@H]2[C@@H]3OCC[C@@H]3N[C@H]2C1", "enthalpy_above_the_lowest_of_these_kcal_per_mol": 38.4}
{"isomer": "C1CO[C@@H]2[C@@H](C1)C[C@H]1NCN[C@@H]21", "enthalpy_above_the_lowest_of_these_kcal_per_mol": 38.6}
{"isomer": "O/N=C/[C@@H]1CC[C@@H]2NCCC[C@@H]12", "enthalpy_above_the_lowest_of_these_kcal_per_mol": 61.0}
{"isomer": "O/N=C/[C@@H]1CCN[C@@H]2CCC[C@H]12", "enthalpy_above_the_lowest_of_these_kcal_per_mol": 61.1}

C5H11FN2 (±0.18 kcal/mol):

{"isomer": "NC[C@@H]1CCN[C@H]1F", "enthalpy_above_the_lowest_of_these_kcal_per_mol": 0.0}
{"isomer": "NC[C@@H]1CCN[C@@H]1F", "enthalpy_above_the_lowest_of_these_kcal_per_mol": 0.2}